Computed conformers of CC(=O)C/C=C\[C@H]1C[C@H]1CN (gas phase, atoms numbered as in the SMILES, hydrogens last, machine-learned potential, ±0.4 kJ/mol)

conformer: shape | relative energy (kJ/mol)
- 1: C1-C2-C4-C5 175°; C2-C4-C5-C6 121°; C5-C6-C7-C8 -170°; C8-C9-C10-N11 151°; C9-C10-N11-H25 163° | 0.00
- 2: C1-C2-C4-C5 -173°; C2-C4-C5-C6 124°; C5-C6-C7-C8 -150°; C8-C9-C10-N11 164°; C9-C10-N11-H25 -162° | 2.90
- 3: C1-C2-C4-C5 -69°; C2-C4-C5-C6 -79°; C5-C6-C7-C8 155°; C8-C9-C10-N11 150°; C9-C10-N11-H25 179° | 2.97
- 4: C1-C2-C4-C5 80°; C2-C4-C5-C6 -103°; C5-C6-C7-C8 151°; C8-C9-C10-N11 146°; C9-C10-N11-H25 -55° | 3.53
- 5: C1-C2-C4-C5 65°; C2-C4-C5-C6 72°; C5-C6-C7-C8 173°; C8-C9-C10-N11 147°; C9-C10-N11-H25 39° | 3.96